## Electron affinities of radicals, computed (isolated molecules, 298.15 K, machine-learned potential, ±0.6 kcal/mol)

radical,anion,electron affinity (kcal/mol)
[CH2]C(=O)c1ccc2cccc(C(=O)OC)c2c1,[CH2-]C(=O)c1ccc2cccc(C(=O)OC)c2c1,50.6
COC(=O)c1cccc2ccc(C([NH])=O)cc12,COC(=O)c1cccc2ccc(C([NH-])=O)cc12,73.7
COC(=O)c1cccc2ccc(C[NH])cc12,COC(=O)c1cccc2ccc(C[NH-])cc12,28.9
COC(=O)c1cccc2ccc(C[O])cc12,COC(=O)c1cccc2ccc(C[O-])cc12,52.6